Computed reaction energies (gas phase, 298.15 K, ±3 kJ/mol)

reaction: type; heat of reaction (kJ/mol)
CC=C=C[Si](C)(C)C + methane, C -> C=C=C[Si](C)(C)C + ethane, CC: exchange of groups with methane; 16.2
CC=C=C[Si](C)(C)C + hydrogen chloride, Cl -> CC(Cl)C=C[Si](C)(C)C: addition of hydrogen chloride to the C=C bond; -90.7
CC=C=C[Si](C)(C)C + 1,3-butadiene, C=CC=C -> CC1CC=CCC1=C[Si](C)(C)C: Diels-Alder reaction with 1,3-butadiene; -196.2
CC=C=C[Si](C)(C)C + bromine, BrBr -> CC=C(Br)C(Br)[Si](C)(C)C: addition of bromine to the C=C bond; -152.8
CCC=C=CCCC#N + chlorine, ClCl -> CC(Cl)C=C=CCCC#N + hydrogen chloride, Cl: chlorination of a saturated carbon; -133.2
CCC=C=CCCC#N + water, O -> CCCC(O)=CCCC#N: addition of water to the C=C bond; -107.6
CCC=C=CCCC#N + bromine, BrBr -> CCC=C(Br)C(Br)CCC#N: addition of bromine to the C=C bond; -166.2
CCC=C=CCCC#N + water, O -> CCC(O)C=CCCC#N: addition of water to the C=C bond; -87.2
CCC=C=CCF + 1,3-butadiene, C=CC=C -> CCC=C1CC=CCC1CF: Diels-Alder reaction with 1,3-butadiene; -212.5
CCC=C=CCF + methane, C -> ethane, CC + CC=C=CCF: exchange of groups with methane; 12.1
CCC=C=CCF + methane, C -> CC=C=CCC + fluoromethane, CF: exchange of groups with methane; 19.5
CCC=C=CCF + hydrogen, [H][H] -> CCC=CCCF: hydrogenation of the C=C bond; -169.1
CCCC=C=CF + chlorine, ClCl -> FC=C=CCCCCl + hydrogen chloride, Cl: chlorination of a saturated carbon; -119.0
CCCC=C=CF + hydrogen, [H][H] -> CCCC=CCF: hydrogenation of the C=C bond; -182.3
CCCC=C=CF + bromine, BrBr -> CCCC(Br)C(Br)=CF: addition of bromine to the C=C bond; -170.9
CCCC=C=CF + methane, C -> CC=C=CF + propane, CCC: exchange of groups with methane; 10.9
COC(=O)C=C=CCO + water, O -> COC(=O)CC(O)=CCO: addition of water to the C=C bond; -115.2
COC(=O)C=C=CCO + methane, C -> CC=C=CC(=O)OC + methanol, CO: exchange of groups with methane; 20.7
COC(=O)C=C=CCO + bromine, BrBr -> COC(=O)C=C(Br)C(Br)CO: addition of bromine to the C=C bond; -159.3
COC(=O)C=C=CCO + hydrogen, [H][H] -> COC(=O)CC=CCO: hydrogenation of the C=C bond; -165.9
COCC=C=CCC=O + hydrogen peroxide, OO -> COCC=C=CCC(=O)O + water, O: oxidation of the C(=O)-H group with hydrogen peroxide; -370.4
COCC=C=CCC=O + hydrogen chloride, Cl -> COCCC(Cl)=CCC=O: addition of hydrogen chloride to the C=C bond; -118.6
COCC=C=CCC=O + hydrogen, [H][H] -> COCC=C=CCCO: hydrogenation of the C=O bond; -85.3
COCC=C=CCC=O + hydroxylamine, NO -> COCC=C=CCC=NO + water, O: oxime formation; -53.0